Calculated isomers of C10H11F3N4O4S (isolated molecules, 298.15 K, ±0.9 kcal/mol):

isomer	enthalpy above the lowest of these (kcal/mol)
N[C@H](CO)c1cc(Oc2n[nH]c(O)n2)c(OCC(F)(F)F)s1	55.0
O=C(O)c1nsc(C(=O)NC2(OC(F)(F)F)CCNCC2)n1	0.0
CC(=O)CO[C@](c1nnns1)(C(F)(F)F)[C@@]1(C=O)C[C@@]1(N)O	90.7